Relaxed molecules, calculated positions (Å). Atoms in the order of the SMILES, hydrogens last

25
C9H13O2P
C -3.514 5.003 -0.976
C -2.713 3.790 -1.096
C -2.045 2.792 -1.193
C -1.235 1.594 -1.354
O -0.826 1.144 -0.051
C -0.004 0.079 -0.078
O 0.353 -0.460 -1.100
C 0.408 -0.309 1.280
C 1.366 -1.221 1.504
P 2.365 -2.126 0.280
C 3.263 -3.206 1.472
C 1.154 -3.359 -0.350
H -4.538 4.825 -1.299
H -3.537 5.341 0.058
H -3.095 5.801 -1.586
H -1.795 0.800 -1.844
H -0.349 1.794 -1.954
H -0.070 0.215 2.095
H 1.636 -1.393 2.542
H 3.935 -2.599 2.077
H 2.589 -3.759 2.127
H 3.871 -3.916 0.913
H 0.617 -3.849 0.463
H 0.453 -2.867 -1.016
H 1.708 -4.111 -0.913

Bonds of each atom but hydrogen, with their lengths:
C1: C2 1.459, H13 1.088, H14 1.088, H15 1.088
C2: C1 1.459, C3 1.205
C3: C2 1.205, C4 1.455
C4: C3 1.455, O5 1.438, H16 1.088, H17 1.089
O5: C4 1.438, C6 1.346
C6: O5 1.346, O7 1.209, C8 1.471
O7: C6 1.209
C8: C6 1.471, C9 1.342, H18 1.080
C9: C8 1.342, P10 1.821, H19 1.086
P10: C9 1.821, C11 1.842, C12 1.839
C11: P10 1.842, H20 1.089, H21 1.090, H22 1.089
C12: P10 1.839, H23 1.091, H24 1.085, H25 1.091

Double bonds: C6=O7, C8=C9
Triple bond: C2#C3

C8=C9 Z: C6 and P10 on the same side

SMILES: CC#CCOC(=O)/C=C\P(C)C

24
C8H14O2
C 3.286 0.359 1.620
C 3.372 0.068 0.129
C 2.173 -0.684 -0.396
O 1.023 0.167 -0.238
C -0.132 -0.349 -0.692
O -0.224 -1.445 -1.183
C -1.263 0.634 -0.523
C -2.598 0.044 -0.865
C -3.365 -0.688 0.193
C -3.837 0.659 -0.286
H 2.409 0.961 1.848
H 3.217 -0.568 2.191
H 4.168 0.899 1.963
H 3.478 0.996 -0.433
H 4.256 -0.535 -0.085
H 2.002 -1.609 0.156
H 2.279 -0.936 -1.450
H -1.249 0.995 0.507
H -1.035 1.500 -1.150
H -2.675 -0.356 -1.866
H -3.928 -1.560 -0.101
H -2.924 -0.744 1.178
H -3.713 1.498 0.383
H -4.722 0.697 -0.901

Bonds of each atom but hydrogen, with their lengths:
C1: C2 1.522, H11 1.088, H12 1.091, H13 1.090
C2: C1 1.522, C3 1.510, H14 1.090, H15 1.091
C3: C2 1.510, O4 1.439, H16 1.091, H17 1.089
O4: C3 1.439, C5 1.344
C5: O4 1.344, O6 1.204, C7 1.508
O6: C5 1.204
C7: C5 1.508, C8 1.499, H18 1.092, H19 1.093
C8: C7 1.499, C9 1.498, C10 1.500, H20 1.081
C9: C8 1.498, C10 1.506, H21 1.079, H22 1.081
C10: C8 1.500, C9 1.506, H23 1.080, H24 1.078

Double bond: C5=O6

SMILES: CCCOC(=O)CC1CC1

15
C4H7NO3
C -0.104 1.238 -1.747
O 0.776 1.016 -0.649
C 0.825 -0.320 -0.212
C -0.151 -0.506 0.954
O -0.008 0.523 1.874
O -1.445 -0.554 0.415
C 0.153 -1.776 1.662
N 0.390 -2.795 2.153
H -1.136 1.014 -1.481
H 0.195 0.624 -2.597
H -0.005 2.286 -2.010
H 1.832 -0.511 0.153
H 0.582 -1.023 -1.010
H 0.163 1.314 1.345
H -2.064 -0.527 1.150

Bonds of each atom but hydrogen, with their lengths:
C1: O2 1.425, H9 1.089, H10 1.090, H11 1.085
O2: C1 1.425, C3 1.407
C3: O2 1.407, C4 1.532, H12 1.088, H13 1.091
C4: C3 1.532, O5 1.388, O6 1.403, C7 1.485
O5: C4 1.388, H14 0.967
O6: C4 1.403, H15 0.961
C7: C4 1.485, N8 1.156
N8: C7 1.156

Triple bond: C7#N8

SMILES: COCC(O)(O)C#N

22
C8H10BrNO2
O 1.461 3.265 0.767
C 0.911 2.432 0.101
N -0.270 2.606 -0.595
C -0.726 1.480 -1.261
O -1.741 1.421 -1.904
C 0.265 0.353 -1.006
C -0.455 -0.838 -0.391
C 0.357 -2.053 0.105
C -0.687 -2.213 1.233
C -1.082 -0.733 1.018
C 1.342 0.988 -0.126
Br 3.101 0.968 -0.936
H -0.771 3.480 -0.601
H 0.680 0.060 -1.970
H -1.219 -1.164 -1.097
H 1.324 -1.748 0.507
H 0.507 -2.877 -0.588
H -1.492 -2.880 0.933
H -0.330 -2.503 2.217
H -2.133 -0.461 1.082
H -0.505 -0.080 1.675
H 1.463 0.499 0.836

Bonds of each atom but hydrogen, with their lengths:
O1: C2 1.200
C2: O1 1.200, N3 1.382, C11 1.524
N3: C2 1.382, C4 1.385, H13 1.007
C4: N3 1.385, O5 1.203, C6 1.522
O5: C4 1.203
C6: C4 1.522, C7 1.522, C11 1.529, H14 1.090
C7: C6 1.522, C8 1.543, C10 1.546, H15 1.090
C8: C7 1.543, C9 1.545, H16 1.091, H17 1.087
C9: C8 1.545, C10 1.547, H18 1.088, H19 1.086
C10: C7 1.546, C9 1.547, H20 1.088, H21 1.091
C11: C2 1.524, C6 1.529, Br12 1.937, H22 1.086
Br12: C11 1.937

Double bonds: O1=C2, C4=O5

C6 [C@H]: H14, C7, C11 anticlockwise seen from C4

SMILES: O=C1NC(=O)[C@H](C2CCC2)[C@H]1Br